Geometry, computed (isolated molecules, Å, at the energy minimum):

**CC[C@H](O)c1nncn1/C=C\O, C7H11N3O2**

Rotational constants (GHz): 1.138, 0.877, 0.616

23
CC[C@H](O)c1nncn1/C=C\O C7H11N3O2
N -0.6610 -2.8178 0.2920
H -0.9623 1.3275 1.7699
C -0.0369 -0.7428 0.1729
H 0.3265 1.2998 -0.2804
H 1.8452 0.8367 -2.2647
H -2.9589 0.1597 -1.0586
N 0.4184 -1.9603 0.3273
C -2.3157 0.3016 -0.2051
H 1.7481 -0.9021 -1.9587
C 0.7964 0.4892 0.2790
H 2.7809 1.1738 0.0503
H 3.3148 -0.1029 -2.0257
O 0.7659 0.9319 1.6496
C 2.2824 0.0109 -1.7020
H 1.1364 0.2215 2.1837
O -1.7989 1.8085 1.6252
H -2.7351 -2.4355 0.0521
C -1.7229 -2.0783 0.1260
H 2.6494 -0.5620 0.3429
H -3.2283 2.1097 0.2414
N -1.4010 -0.7531 0.0518
C -2.4609 1.4075 0.5362
C 2.2175 0.2764 -0.2050

**CC[C@H](OC(=O)[C@H]1C[C@@H]1C(C)=O)S(=O)(=O)C(=O)c1nnno1, C11H13N3O7S**

Rotational constants (GHz): 0.382, 0.181, 0.153

35
CC[C@H](OC(=O)[C@H]1C[C@@H]1C(C)=O)S(=O)(=O)C(=O)c1nnno1 C11H13N3O7S
H -2.2322 0.2649 1.5081
C -2.2961 -1.4058 2.9648
O -0.0545 1.3324 0.3657
C -0.5997 1.5826 -2.1071
C -0.1688 -0.2960 2.1040
H -0.6273 0.3428 4.1458
C 0.3092 0.2776 0.8395
H -3.5878 -2.0422 1.3971
H -0.7309 1.6867 2.8797
S 0.2912 -0.0390 -2.2394
O 0.8742 -0.0063 -3.5487
C 2.7619 -0.9849 -1.5158
N 0.6619 4.9318 -2.1653
H 0.3044 -1.2016 2.4482
H 3.2105 -3.0408 -1.9418
H 3.5661 -0.8938 -0.7846
O -0.4025 3.9971 -2.1451
O -0.6655 -1.0259 -1.8565
H -4.3519 -0.9934 2.5779
C 1.6634 -0.0557 -1.0328
C 0.2141 2.8301 -2.1377
O -1.7135 -1.9913 3.8524
H 1.5924 -2.5637 -2.4427
H -4.0002 -2.6885 3.0089
H 1.9405 -2.8327 -0.7355
O -1.7905 1.5858 -2.1315
C -1.6804 -0.2158 2.3028
H 3.1326 -0.5875 -2.4591
H 2.0107 0.9734 -0.9617
N 1.5054 2.9254 -2.1548
C 2.3452 -2.4417 -1.6664
O 1.1934 -0.5239 0.2226
C -3.6490 -1.8193 2.4630
C -0.7574 0.6344 3.1153
N 1.7310 4.2848 -2.1696

**CC[C@H](OC(=O)[C@@H]1C[C@H]1C(C)=O)S(=O)(=O)C(=O)c1nnno1, C11H13N3O7S**

Rotational constants (GHz): 0.355, 0.179, 0.143

35
CC[C@H](OC(=O)[C@@H]1C[C@H]1C(C)=O)S(=O)(=O)C(=O)c1nnno1 C11H13N3O7S
N 3.5629 -2.9826 -0.9200
O 0.0993 -0.9513 0.4735
H -5.5625 -1.5998 -1.9395
O 2.9121 -3.1900 1.1214
O 3.7413 1.1624 1.0437
O 2.0401 -1.1873 2.8396
C -2.6407 -0.3383 1.4030
H 3.1765 2.1127 -1.2835
H 1.6464 2.2370 -2.1377
O 1.5318 1.5429 2.1604
N 3.4060 -3.8475 -0.0315
C -0.4787 0.0657 0.1560
H 0.7448 3.6788 -0.2512
O 0.1645 1.1477 -0.3104
C 1.5732 1.0165 -0.4395
C 1.8094 3.5674 -0.4446
H 2.3366 3.6407 0.5044
C 2.3281 -0.9161 1.7163
S 2.3477 0.8672 1.2063
H -2.3163 1.2089 -0.1519
C -1.9301 0.2803 0.2366
H -2.2752 -1.8773 -0.1383
C -4.0954 -0.7232 -0.6614
C 2.8306 -1.9276 0.7442
H 1.8320 0.1043 -0.9743
O -4.6844 0.3309 -0.5566
C -4.6130 -1.8661 -1.4875
C -2.7999 -0.9517 0.0468
N 3.2104 -1.7262 -0.4774
H -4.7304 -2.7495 -0.8591
H -3.4853 0.2172 1.7797
H -2.0317 -0.8737 2.1145
H -3.8866 -2.1169 -2.2613
C 2.1051 2.2496 -1.1481
H 2.1315 4.3952 -1.0727